**Effects of one substituent, computed (isolated molecules, 298.15 K, machine-learned potential, ±0.5 kcal/mol)**

Bond dissociation enthalpy

substituent: molecule; product; bond dissociation enthalpy (kcal/mol)
propynyl: CC#CCC(N)C(F)(F)F; CC#C[CH]C(N)C(F)(F)F + [H]; 89.7
hydroxy: NC(CO)C(F)(F)F; NC([CH]O)C(F)(F)F + [H]; 94.4
carboxy: NC(CC(=O)O)C(F)(F)F; NC([CH]C(=O)O)C(F)(F)F + [H]; 96.7
benzyl: NC(CCc1ccccc1)C(F)(F)F; NC([CH]Cc1ccccc1)C(F)(F)F + [H]; 100.6
2-oxopropyl: CC(=O)CCC(N)C(F)(F)F; CC(=O)C[CH]C(N)C(F)(F)F + [H]; 101.0
fluoromethyl: NC(CCF)C(F)(F)F; NC([CH]CF)C(F)(F)F + [H]; 101.3
H: CC(N)C(F)(F)F; [CH2]C(N)C(F)(F)F + [H]; 103.0

Deprotonation enthalpy

substituent: molecule; product; deprotonation enthalpy (kcal/mol)
methylsulfonyl: CS(=O)(=O)C1CCN(N)C(=O)C1; CS(=O)(=O)C1[CH-]C(=O)N(N)CC1; 353.2
carbamoyl: NC(=O)C1CCN(N)C(=O)C1; NC(=O)C1[CH-]C(=O)N(N)CC1; 360.0
hydroxy: NN1CCC(O)CC1=O; NN1CCC(O)[CH-]C1=O; 361.8
trifluoromethyl: NN1CCC(C(F)(F)F)CC1=O; NN1CCC(C(F)(F)F)[CH-]C1=O; 362.0
formyl: NN1CCC(C=O)CC1=O; NN1CCC(C=O)[CH-]C1=O; 362.3
mercapto: NN1CCC(S)CC1=O; NN1CCC(S)[CH-]C1=O; 363.4
hydroxymethyl: NN1CCC(CO)CC1=O; NN1CCC(CO)[CH-]C1=O; 363.5
carboxy: NN1CCC(C(=O)O)CC1=O; NN1CCC(C(=O)O)[CH-]C1=O; 364.8
methoxycarbonyl: COC(=O)C1CCN(N)C(=O)C1; COC(=O)C1[CH-]C(=O)N(N)CC1; 365.9
phenyl: NN1CCC(c2ccccc2)CC1=O; NN1CCC(c2ccccc2)[CH-]C1=O; 367.1
dimethylamino: CN(C)C1CCN(N)C(=O)C1; CN(C)C1[CH-]C(=O)N(N)CC1; 367.7
aminomethyl: NCC1CCN(N)C(=O)C1; NCC1[CH-]C(=O)N(N)CC1; 368.0
amino: NC1CCN(N)C(=O)C1; NC1[CH-]C(=O)N(N)CC1; 368.7
vinyl: C=CC1CCN(N)C(=O)C1; C=CC1[CH-]C(=O)N(N)CC1; 368.8
benzyl: NN1CCC(Cc2ccccc2)CC1=O; NN1CCC(Cc2ccccc2)[CH-]C1=O; 369.1
tert-butyl: CC(C)(C)C1CCN(N)C(=O)C1; CC(C)(C)C1[CH-]C(=O)N(N)CC1; 369.6
cyclopropyl: NN1CCC(C2CC2)CC1=O; NN1CCC(C2CC2)[CH-]C1=O; 371.0
ethyl: CCC1CCN(N)C(=O)C1; CCC1[CH-]C(=O)N(N)CC1; 371.2
methyl: CC1CCN(N)C(=O)C1; CC1[CH-]C(=O)N(N)CC1; 371.9
H: NN1CCCCC1=O; NN1CCC[CH-]C1=O; 373.3

Proton affinity

substituent: molecule; product; proton affinity (kcal/mol)
cyano: C=Cc1cnc(C#N)cn1; C=Cc1c[nH+]c(C#N)cn1; 200.9
nitro: C=Cc1cnc([N+](=O)[O-])cn1; C=Cc1c[nH+]c([N+](=O)[O-])cn1; 201.2
fluoro: C=Cc1cnc(F)cn1; C=Cc1c[nH+]c(F)cn1; 202.5
trifluoromethyl: C=Cc1cnc(C(F)(F)F)cn1; C=Cc1c[nH+]c(C(F)(F)F)cn1; 204.2
chloro: C=Cc1cnc(Cl)cn1; C=Cc1c[nH+]c(Cl)cn1; 207.6
hydroxy: C=Cc1cnc(O)cn1; C=Cc1c[nH+]c(O)cn1; 209.8
formyl: C=Cc1cnc(C=O)cn1; C=Cc1c[nH+]c(C=O)cn1; 210.6
carboxy: C=Cc1cnc(C(=O)O)cn1; C=Cc1c[nH+]c(C(=O)O)cn1; 211.9
mercapto: C=Cc1cnc(S)cn1; C=Cc1c[nH+]c(S)cn1; 212.3
carbamoyl: C=Cc1cnc(C(N)=O)cn1; C=Cc1c[nH+]c(C(N)=O)cn1; 213.3
H: C=Cc1cnccn1; C=Cc1c[nH+]ccn1; 213.6
methoxy: C=Cc1cnc(OC)cn1; C=Cc1c[nH+]c(OC)cn1; 214.3
methylthio: C=Cc1cnc(SC)cn1; C=Cc1c[nH+]c(SC)cn1; 215.9
methoxycarbonyl: C=Cc1cnc(C(=O)OC)cn1; C=Cc1c[nH+]c(C(=O)OC)cn1; 217.8
cyclopropyl: C=Cc1cnc(C2CC2)cn1; C=Cc1c[nH+]c(C2CC2)cn1; 218.5
isopropyl: C=Cc1cnc(C(C)C)cn1; C=Cc1c[nH+]c(C(C)C)cn1; 219.6
phenyl: C=Cc1cnc(-c2ccccc2)cn1; C=Cc1c[nH+]c(-c2ccccc2)cn1; 220.7
tert-butyl: C=Cc1cnc(C(C)(C)C)cn1; C=Cc1c[nH+]c(C(C)(C)C)cn1; 221.5
benzyl: C=Cc1cnc(Cc2ccccc2)cn1; C=Cc1c[nH+]c(Cc2ccccc2)cn1; 224.0
aminomethyl: C=Cc1cnc(CN)cn1; C=Cc1c[nH+]c(CN)cn1; 226.5